# Reaction thermochemistry, computed (isolated molecules, 298.15 K, machine-learned potential, ±3 kJ/mol)

reaction	ΔH (kJ/mol)
CC(=O)c1ccc(C(C)C)s1 + nitric acid (O[N+](=O)[O-]) -> CC(=O)c1sc(C(C)C)cc1[N+](=O)[O-] + water (O)	-96
CC(=O)c1ccc(C(N)=O)s1 + water (O) -> CC(=O)c1ccc(C(=O)O)s1 + ammonia (N)	4
CC(=O)c1ccc(C=O)s1 + hydrogen peroxide (OO) -> CC(=O)c1ccc(C(=O)O)s1 + water (O)	-363
CC(=O)c1ccc(F)s1 + nitric acid (O[N+](=O)[O-]) -> CC(=O)c1sc(F)cc1[N+](=O)[O-] + water (O)	-89
CC(=O)c1ccc(N)s1 + chlorine (ClCl) -> CC(=O)c1sc(N)cc1Cl + hydrogen chloride (Cl)	-112
CC(C)(C)c1ccc(C#N)s1 + methane (C) -> hydrogen cyanide (C#N) + Cc1ccc(C(C)(C)C)s1	34
CC(C)(C)c1ccc(C(=O)O)s1 + chlorine (ClCl) -> CC(C)(CCl)c1ccc(C(=O)O)s1 + hydrogen chloride (Cl)	-117
CC(C)(C)c1ccc(C(C)(C)C)s1 + chlorine (ClCl) -> CC(C)(C)c1cc(Cl)c(C(C)(C)C)s1 + hydrogen chloride (Cl)	-115
CC(C)(C)c1ccc(C(F)(F)F)s1 + nitric acid (O[N+](=O)[O-]) -> CC(C)(C)c1sc(C(F)(F)F)cc1[N+](=O)[O-] + water (O)	-99
CC(C)c1ccc(C(C)C)s1 + nitric acid (O[N+](=O)[O-]) -> CC(C)c1cc([N+](=O)[O-])c(C(C)C)s1 + water (O)	-125
CC(C)c1ccc(C(N)=O)s1 + chlorine (ClCl) -> CC(C)c1sc(C(N)=O)cc1Cl + hydrogen chloride (Cl)	-118
CC(C)c1ccc(CO)s1 + chlorine (ClCl) -> CC(C)(Cl)c1ccc(CO)s1 + hydrogen chloride (Cl)	-129